Isomers (calculated, gas phase, 298.15 K, ±1.2 kJ/mol)

C4H6F2

isomer,ΔH relative to the lowest isomer listed (kJ/mol)
C=C(C)C(F)F,0.0
C/C=C/C(F)F,3.0
C=CCC(F)F,6.6
C/C(F)=C/CF,25.7
FC(F)C1CC1,32.7
F[C@@H]1CC[C@H]1F,41.0
F/C=C\CCF,43.5
FC[C@@H]1C[C@H]1F,81.4

C14H21N3

isomer,ΔH relative to the lowest isomer listed (kJ/mol)
c1ncc(CN[C@@H]2C[C@H]3CCCCC[C@H]32)cn1,0.0
c1ncc(CN[C@@H]2C[C@@H]3CCCCC[C@H]32)cn1,2.7
c1ncc(CN[C@@H]2C[C@@H]3CCCCC[C@@H]32)cn1,4.2
c1ncc(CN[C@@H]2C[C@H]3CCCCC[C@@H]32)cn1,12.2